# Computed bond dissociation enthalpies (gas phase, 298.15 K, ±0.5 kcal/mol)

## Nc1cccnc1OC(F)(F)F

bond: radicals formed, bond dissociation enthalpy (kcal/mol)
- C-O: Nc1cccnc1[O] + F[C](F)F, 75.3
- N-H: [NH]c1cccnc1OC(F)(F)F + hydrogen atom ([H]), 91.6
- C-N: amino radical ([NH2]) + FC(F)(F)Oc1[c]cccn1, 107.1
- C-O: Nc1[c]nccc1 + [O]C(F)(F)F, 109.5
- C-H: Nc1cc[c]nc1OC(F)(F)F + hydrogen atom ([H]), 110.2
- C-H: Nc1[c]ccnc1OC(F)(F)F + hydrogen atom ([H]), 113.6
- C-H: Nc1c[c]cnc1OC(F)(F)F + hydrogen atom ([H]), 114.2
- C-F: Nc1cccnc1O[C](F)F + fluorine atom ([F]), 126.7

## [N-]=[N+]=CC1CC(C=O)CO1

- C-H: [N-]=[N+]=C[C]1CC(C=O)CO1 + hydrogen atom ([H]), 69.6
- C-C: [N-]=[N+]=CC1C[CH]CO1 + formyl radical ([CH]=O), 81.4
- C-C: [CH]=[N+]=[N-] + O=CC1C[CH]OC1, 83.1
- C-H: [N-]=[N+]=CC1C[C](C=O)CO1 + hydrogen atom ([H]), 88.1
- C-H: [N-]=[N+]=CC1CC([C]=O)CO1 + hydrogen atom ([H]), 90.0
- C-H: [N-]=[N+]=CC1CC(C=O)[CH]O1 + hydrogen atom ([H]), 92.9
- C-H: [N-]=[N+]=[C]C1CC(C=O)CO1 + hydrogen atom ([H]), 97.0
- C-H: [N-]=[N+]=CC1[CH]C(C=O)CO1 + hydrogen atom ([H]), 98.9

## NCc1cccc2cc(O)[nH]c12

- O-H: NCc1cccc2cc([O])[nH]c12 + hydrogen atom ([H]), 69.9
- C-N: amino radical ([NH2]) + [CH2]c1cccc2cc(O)[nH]c12, 75.6
- C-H: N[CH]c1cccc2cc(O)[nH]c12 + hydrogen atom ([H]), 84.1
- N-H: NCc1cccc2c1[N]C(O)=C2 + hydrogen atom ([H]), 85.7
- C-C: [CH2]N + Oc1cc2ccc[c]c2[nH]1, 99.6
- N-H: [NH]Cc1cccc2cc(O)[nH]c12 + hydrogen atom ([H]), 100.6
- C-H: NCc1c[c]cc2cc(O)[nH]c12 + hydrogen atom ([H]), 112.8
- C-H: NCc1cc[c]c2cc(O)[nH]c12 + hydrogen atom ([H]), 113.1
- C-H: NCc1[c]ccc2cc(O)[nH]c12 + hydrogen atom ([H]), 113.1
- C-O: NCc1cccc2c[c][nH]c12 + hydroxyl radical ([OH]), 116.8
- C-H: NCc1cccc2[c]c(O)[nH]c12 + hydrogen atom ([H]), 120.4

## CS(=O)C=CCO

- C-S: methyl radical ([CH3]) + O=[S]C=CCO, 51.1
- C-S: C[S]=O + [CH]=CCO, 65.4
- C-O: [CH2]C=CS(C)=O + hydroxyl radical ([OH]), 79.4
- C-H: CS(=O)C=C[CH]O + hydrogen atom ([H]), 79.5
- C-C: [CH]=CS(C)=O + [CH2]O, 97.9
- C-H: [CH2]S(=O)C=CCO + hydrogen atom ([H]), 102.2
- C-H: CS(=O)C=[C]CO + hydrogen atom ([H]), 103.8
- O-H: CS(=O)C=CC[O] + hydrogen atom ([H]), 105.4
- C-H: CS(=O)[C]=CCO + hydrogen atom ([H]), 106.7